## Isomers, calculated (isolated molecules, 298.15 K)

### C8H13NO (±0.009 eV)

isomer	relative enthalpy (eV)
C#C/C=C/N(C)CCOC	0.000
C#C/C=C\N(C)CCOC	0.045

### C12H17P (±0.02 eV)

isomer	relative enthalpy (eV)
CP(C)Cc1cccc(C2CC2)c1	0.370
CCc1cccc(/C=C/P(C)C)c1	0.000
c1ccc(CC[P@@H]C2CCC2)cc1	0.727
C=C(C)[C@@H](c1ccccc1)P(C)C	0.081
CC/C=C/c1cccc(P(C)C)c1	0.073

### C9H12N2O (±0.01 eV)

isomer	relative enthalpy (eV)
C(=C\[C@@H]1CCNC1)/c1cnco1	0.000
C(=C/[C@@H]1CCNC1)/c1cnco1	0.068

### C7H4F4 (±0.02 eV)

isomer	relative enthalpy (eV)
Fc1cc(F)cc(C(F)F)c1	0.568
Fc1ccccc1C(F)(F)F	0.101
Fc1ccc(C(F)(F)F)cc1	0.000

### C6H8FNO (±0.018 eV)

isomer	relative enthalpy (eV)
C#CN1CCO[C@@H](F)C1	1.840
N#CC[C@@H](C=O)CCF	0.000
C=C(C)[C@@](O)(C#N)CF	0.471
N#CC/C=C/OCCF	0.787

### C6H8FN3 (±0.02 eV)

isomer	relative enthalpy (eV)
CN(C)c1ncc(F)cn1	0.500
CN(C)c1cnc(F)cn1	0.619
CN(C)c1cnc(F)nc1	0.591
CN(C)c1ccnc(F)n1	0.019
CN(C)c1ccc(F)nn1	1.417
CN(C)c1nccc(F)n1	0.000